## Reaction thermochemistry (computed, gas phase, 298.15 K, from a machine-learned potential, ±4 kJ/mol)

reaction: type | heat of reaction (kJ/mol) | ΔG (kJ/mol)
- C[Si](C)(C)c1ncnn1C(F)F + chlorine, ClCl → C[Si](C)(C)c1nc(Cl)nn1C(F)F + hydrogen chloride, Cl: chlorination of the aromatic ring | -111 | -109
- C[Si](C)(C)c1ncnn1C(F)F + chlorine, ClCl → C[Si](C)(CCl)c1ncnn1C(F)F + hydrogen chloride, Cl: chlorination of a saturated carbon | -106 | -105
- C[Si](C)(C)c1ncnn1C(F)F + chlorine, ClCl → C[Si](C)(C)c1ncnn1C(F)(F)Cl + hydrogen chloride, Cl: chlorination of a saturated carbon | -99 | -94
- C[Si](C)(C)c1ncnn1C(F)F + nitric acid, O[N+](=O)[O-] → C[Si](C)(C)c1nc([N+](=O)[O-])nn1C(F)F + water, O: nitration of the aromatic ring with nitric acid | -89 | -84
- COP(=O)(OC)Oc1ccc(NC(C)=O)cc1 + chlorine, ClCl → COP(=O)(OCCl)Oc1ccc(NC(C)=O)cc1 + hydrogen chloride, Cl: chlorination of a saturated carbon | -122 | -117
- COP(=O)(OC)Oc1ccc(NC(C)=O)cc1 + chlorine, ClCl → COP(=O)(OC)Oc1ccc(NC(C)=O)cc1Cl + hydrogen chloride, Cl: chlorination of the aromatic ring | -116 | -112
- COP(=O)(OC)Oc1ccc(NC(C)=O)cc1 + chlorine, ClCl → COP(=O)(OC)Oc1ccc(NC(C)=O)c(Cl)c1 + hydrogen chloride, Cl: chlorination of the aromatic ring | -125 | -121
- COP(=O)(OC)Oc1ccc(NC(C)=O)cc1 + methane, C → ethane, CC + COP(=O)(OC)Oc1ccc(NC=O)cc1: exchange of groups with methane | 36 | 35
- COP(=O)(OC)Oc1ccc(NC(C)=O)cc1 + chlorine, ClCl → COP(=O)(OC)Oc1ccc(NC(=O)CCl)cc1 + hydrogen chloride, Cl: chlorination of a saturated carbon | -113 | -107
- COP(=O)(OC)Oc1ccc(NC(C)=O)cc1 + nitric acid, O[N+](=O)[O-] → COP(=O)(OC)Oc1ccc(NC(C)=O)c([N+](=O)[O-])c1 + water, O: nitration of the aromatic ring with nitric acid | -125 | -116
- COP(=O)(OC)Oc1ccc(NC(C)=O)cc1 + water, O → CC(=O)Nc1ccc(O)cc1 + COP(=O)(O)OC: hydrolysis of the phosphate | -3 | -12
- COP(=O)(OC)Oc1ccc(NC(C)=O)cc1 + water, O → methanol, CO + COP(=O)(O)Oc1ccc(NC(C)=O)cc1: hydrolysis of the phosphate | 12 | 8
- ON=Cn1cc(F)nn1 + nitric acid, O[N+](=O)[O-] → O=[N+]([O-])c1c(F)nnn1C=NO + water, O: nitration of the aromatic ring with nitric acid | -58 | -51
- ON=Cn1cc(F)nn1 + hydrogen, [H][H] → ONCn1cc(F)nn1: hydrogenation of the C=N bond | -74 | -40
- ON=Cn1cc(F)nn1 + chlorine, ClCl → ON=Cn1nnc(F)c1Cl + hydrogen chloride, Cl: chlorination of the aromatic ring | -85 | -84